Bonds broken and formed, computed (isolated molecules, 298.15 K, bond dissociation enthalpies in kJ/mol, ±2 kJ/mol):

O=C1CC(CO)C(=O)N1 + BrBr -> O=C1CC(Br)C(=O)N1 + OCBr
Broken: C-C in O=C1CC(CO)C(=O)N1 346.8, Br-Br in BrBr 192.5
Formed: C-Br in O=C1CC(Br)C(=O)N1 253.8, C-Br in OCBr 287.5
ΔH = 539.3 - 541.3 = -2.0 kJ/mol

O=C1CC(Cl)C(=O)N1 + C -> CC1C(=O)NC(=O)C1Cl + [H][H]
Broken: C-H in O=C1CC(Cl)C(=O)N1 400.9, C-H in C 438.0
Formed: C-C in CC1C(=O)NC(=O)C1Cl 360.9, H-H in [H][H] 435.4
ΔH = 838.9 - 796.3 = 42.6 kJ/mol

O=C1CC(F)C(=O)N1 + ClCl -> Cl + O=C1CC(F)(Cl)C(=O)N1
Broken: H-C in O=C1CC(F)C(=O)N1 387.4, Cl-Cl in ClCl 242.0
Formed: H-Cl in Cl 431.1, C-Cl in O=C1CC(F)(Cl)C(=O)N1 317.1
ΔH = 629.4 - 748.2 = -118.8 kJ/mol